Electron affinities of radicals (calculated, gas phase, 298.15 K, from a machine-learned potential, ±2 kJ/mol)

radical: anion, electron affinity (kJ/mol)
- C=Cc1coc(S([NH])(=O)=O)c1N(C#N)C(C)=O: C=Cc1coc(S([NH-])(=O)=O)c1N(C#N)C(C)=O, 380.6
- [CH2]C(=O)N(C#N)c1c(C=C)coc1S(N)(=O)=O: C=Cc1coc(S(N)(=O)=O)c1N(C#N)C([CH2-])=O, 297.5
- C=CC1=N[N]C(C(C)C(F)(F)F)=N1: C=Cc1n[n-]c(C(C)C(F)(F)F)n1, 336.5
- C=CC1=N[N]C(C)=N1: C=Cc1n[n-]c(C)n1, 294.3
- C=CC1=N[N]N=C1Cl: C=Cc1n[n-]nc1Cl, 342.7